Isomers (calculated, isolated molecules, 298.15 K)

C13H9ClN6O4 (±4 kJ/mol)

| isomer | relative enthalpy (kJ/mol) |
| --- | --- |
| NC(=O)c1c(/C(Cl)=N/O)ccnc1NC(=O)c1nccc(C=O)n1 | 0.0 |
| O=C(Nc1ccnc2ccccc12)[C@@H](O)O/N=C(\Cl)c1nnon1 | 259.2 |

C8H12O5 (±1 kJ/mol)

| isomer | relative enthalpy (kJ/mol) |
| --- | --- |
| CC(=O)O[C@@H]1CO[C@H](OC(C)=O)C1 | 0.0 |
| CC(=O)O[C@@H]1CO[C@@H](OC(C)=O)C1 | 1.0 |

C4H8O4S (±0.8 kJ/mol)

| isomer | relative enthalpy (kJ/mol) |
| --- | --- |
| C[S@@](=O)C[C@H](O)C(=O)O | 0.0 |
| C[S@@](=O)C[C@@H](O)C(=O)O | 0.6 |

C11H10FNO4S (±1.2 kJ/mol)

| isomer | relative enthalpy (kJ/mol) |
| --- | --- |
| CS(=O)(=O)[C@@H]1C(=O)NC(=O)[C@H]1c1ccc(F)cc1 | 0.0 |
| CS(=O)(=O)[C@@H]1C(=O)NC(=O)[C@@H]1c1ccc(F)cc1 | 17.1 |

C11H14O4S (±3 kJ/mol)

| isomer | relative enthalpy (kJ/mol) |
| --- | --- |
| Cc1ccc(C[C@@H](C(=O)O)S(C)(=O)=O)cc1 | 0.0 |
| COC(=O)C[C@@H](C)OC(=O)Cc1cccs1 | 1.2 |
| CS(=O)(=O)[C@@H](CCc1ccccc1)C(=O)O | 9.1 |
| CC(=O)Oc1cccc(CCS(C)(=O)=O)c1 | 26.4 |
| Cc1ccc(CC(=O)OCS(C)(=O)=O)cc1 | 44.8 |
| COc1ccc(COC(=O)OCSC)cc1 | 77.6 |
| CS(=O)(=O)[C@@H](O)C(=O)CCc1ccccc1 | 77.9 |
| C[S@@](=O)[C@H](O)CC(=O)COc1ccccc1 | 163.4 |

C12H14N4O4S (±1.3 kJ/mol)

| isomer | relative enthalpy (kJ/mol) |
| --- | --- |
| CCCC(=O)[C@@]1(C=O)CS[C@H](C(=O)Nc2cnncn2)O1 | 0.0 |
| CCCC(=O)[C@@]1(C=O)CS[C@@H](C(=O)Nc2cnncn2)O1 | 6.2 |